Computed bond lengths and angles (isolated molecules, atoms numbered as in the SMILES, hydrogens last)

**N#CC(F)(F)c1c[nH]c(NC(=O)c2conn2)c1**

bond     length (Å)
N1#C2    1.155
C2-C3    1.487
C3-F4    1.353
C3-F5    1.358
C3-C6    1.481
C6:C7    1.372
C7:N8    1.365
N8:C9    1.364
C9-N10   1.393
N10-C11  1.354
C11=O12  1.224
C11-C13  1.472
C13:C14  1.355
C14:O15  1.325
O15:N16  1.435
N16:N17  1.252
C9:C18   1.371
C18:C6   1.423
N17:C13  1.377

angle      value (degrees)
N1-C2-C3   177.6
C2-C3-F4   108.0
C2-C3-F5   107.0
C2-C3-C6   112.8
F4-C3-F5   107.1
F4-C3-C6   110.5
F5-C3-C6   111.2
C3-C6-C7   125.4
C3-C6-C18  126.1
C7-C6-C18  108.5
C6-C7-N8   107.4
C7-N8-C9   109.3
N8-C9-N10  121.7
N8-C9-C18  109.4

**N#CC(F)(F)c1ccnc(CCO)c1**

bond     length (Å)
N1#C2    1.155
C2-C3    1.484
C3-F4    1.350
C3-F5    1.350
C3-C6    1.507
C6:C7    1.388
C7:C8    1.386
C8:N9    1.335
N9:C10   1.339
C10-C11  1.505
C11-C12  1.524
C12-O13  1.410
C10:C14  1.396
C14:C6   1.385

angle       value (degrees)
N1-C2-C3    177.4
C2-C3-F4    108.1
C2-C3-F5    108.1
C2-C3-C6    111.8
F4-C3-F5    107.5
F4-C3-C6    110.6
F5-C3-C6    110.5
C3-C6-C7    120.2
C3-C6-C14   120.1
C7-C6-C14   119.7
C6-C7-C8    117.5
C7-C8-N9    123.6
C8-N9-C10   118.7
N9-C10-C11  117.5

**N#CC(F)(F)c1nnn(C=O)n1**

bond     length (Å)
N1#C2    1.154
C2-C3    1.482
C3-F4    1.340
C3-F5    1.348
C3-C6    1.502
C6:N7    1.359
N7:N8    1.294
N8:N9    1.338
N9-C10   1.434
C10=O11  1.186
N9:N12   1.327
N12:C6   1.314

angle      value (degrees)
N1-C2-C3   178.2
C2-C3-F4   109.2
C2-C3-F5   108.7
C2-C3-C6   111.7
F4-C3-F5   108.2
F4-C3-C6   109.8
F5-C3-C6   109.2
C3-C6-N7   122.2
C3-C6-N12  124.0
N7-C6-N12  113.8
C6-N7-N8   105.6
N7-N8-N9   106.1
N8-N9-C10  120.3
N8-N9-N12  114.1